**Heats of reaction, computed (isolated molecules, 298.15 K, ±0.9 kcal/mol)**

reaction                                                                                                 type                               ΔH (kcal/mol)
CC(=O)Oc1ccc2cccc(Br)c2c1 + chlorine (ClCl) -> CC(=O)Oc1ccc2c(Cl)ccc(Br)c2c1 + hydrogen chloride (Cl)    chlorination of the aromatic ring  -28.5
CC(=O)Oc1ccc2cccc(Br)c2c1 + hydrogen chloride (Cl) -> CC(=O)Oc1ccc2cccc(Cl)c2c1 + hydrogen bromide (Br)  exchange of bromine for chlorine   1.0
CC(=O)Oc1ccc2cccc(Br)c2c1 + water (O) -> acetic acid (CC(=O)O) + Oc1ccc2cccc(Br)c2c1                     hydrolysis of the C(=O)-O bond     -2.7
CC(=O)Oc1ccc2cccc(Br)c2c1 + chlorine (ClCl) -> CC(=O)Oc1cc(Cl)c2cccc(Br)c2c1 + hydrogen chloride (Cl)    chlorination of the aromatic ring  -28.2